## Reaction thermochemistry, calculated (gas phase, 298.15 K, from a machine-learned potential, ±3 kJ/mol)

reaction: type | ΔH (kJ/mol) | Gibbs energy of reaction (kJ/mol)
FC(Cc1cccs1)Oc1ccccc1 + methane, C = 2-ethylthiophene, CCc1cccs1 + FCOc1ccccc1: exchange of groups with methane | 39 | 25
FC(Cc1cccs1)Oc1ccccc1 + chlorine, ClCl = FC(Cc1sccc1Cl)Oc1ccccc1 + hydrogen chloride, Cl: chlorination of the aromatic ring | -119 | -117
FC(Cc1cccs1)Oc1ccccc1 + chlorine, ClCl = FC(Oc1ccccc1)C(Cl)c1cccs1 + hydrogen chloride, Cl: chlorination of a saturated carbon | -106 | -104
FC(Cc1cccs1)Oc1ccccc1 + chlorine, ClCl = FC(Cl)(Cc1cccs1)Oc1ccccc1 + hydrogen chloride, Cl: chlorination of a saturated carbon | -122 | -119
CC(=O)CC(O)C(C)O + methylamine, CN = CN=C(C)CC(O)C(C)O + water, O: imine formation with methylamine | 0 | 6
CC(=O)CC(O)C(C)O + hydrogen cyanide, C#N = CC(O)C(O)CC(C)(O)C#N: addition of hydrogen cyanide to the carbonyl group | -40 | 13
CC(=O)CC(O)C(C)O + hydrogen, [H][H] = CC(O)CC(O)C(C)O: hydrogenation of the C=O bond | -54 | -16
CC(=O)CC(O)C(C)O + methanol, CO = COC(C)(O)CC(O)C(C)O: addition of methanol to the carbonyl group | -35 | 22
COC(=O)CC(C)OP(=O)(O)O + chlorine, ClCl = COC(=O)C(Cl)C(C)OP(=O)(O)O + hydrogen chloride, Cl: chlorination of a saturated carbon | -104 | -99
COC(=O)CC(C)OP(=O)(O)O + chlorine, ClCl = COC(=O)CC(CCl)OP(=O)(O)O + hydrogen chloride, Cl: chlorination of a saturated carbon | -115 | -112
COC(=O)CC(C)OP(=O)(O)O + water, O = CC(CC(=O)O)OP(=O)(O)O + methanol, CO: hydrolysis of the C(=O)-O bond | 23 | 17
COC(=O)CC(C)OP(=O)(O)O + methane, C = CCC(C)OP(=O)(O)O + methyl formate, COC=O: exchange of groups with methane | 54 | 39
C=CCCSCc1ccc(C#N)cc1 + methane, C = hydrogen cyanide, C#N + C=CCCSCc1ccc(C)cc1: exchange of groups with methane | 38 | 33
C=CCCSCc1ccc(C#N)cc1 + water, O = N#Cc1ccc(CSCCCCO)cc1: addition of water to the C=C bond | -36 | 13
C=CCCSCc1ccc(C#N)cc1 + hydrogen bromide, Br = N#Cc1ccc(CSCCCCBr)cc1: addition of hydrogen bromide to the C=C bond | -76 | -27
C=CCCSCc1ccc(C#N)cc1 + water, O = CC(O)CCSCc1ccc(C#N)cc1: addition of water to the C=C bond | -54 | -2
CC(=O)Oc1cncc(C(F)(F)F)c1 + nitric acid, O[N+](=O)[O-] = CC(=O)Oc1cc(C(F)(F)F)cnc1[N+](=O)[O-] + water, O: nitration of the aromatic ring with nitric acid | -102 | -94
CC(=O)Oc1cncc(C(F)(F)F)c1 + chlorine, ClCl = CC(=O)Oc1cnc(Cl)c(C(F)(F)F)c1 + hydrogen chloride, Cl: chlorination of the aromatic ring | -114 | -111
CC(=O)Oc1cncc(C(F)(F)F)c1 + methane, C = ethane, CC + O=COc1cncc(C(F)(F)F)c1: exchange of groups with methane | 45 | 44
CC(=O)Oc1cncc(C(F)(F)F)c1 + chlorine, ClCl = CC(=O)Oc1cc(C(F)(F)F)cnc1Cl + hydrogen chloride, Cl: chlorination of the aromatic ring | -124 | -121
NC1Cc2conc2C1 + chlorine, ClCl = NC1Cc2conc2C1Cl + hydrogen chloride, Cl: chlorination of a saturated carbon | -122 | -119
NC1Cc2conc2C1 + nitric acid, O[N+](=O)[O-] = NC1Cc2noc([N+](=O)[O-])c2C1 + water, O: nitration of the aromatic ring with nitric acid | -95 | -90
NC1Cc2conc2C1 + chlorine, ClCl = NC1Cc2noc(Cl)c2C1 + hydrogen chloride, Cl: chlorination of the aromatic ring | -111 | -109
NC1Cc2conc2C1 + chlorine, ClCl = NC1Cc2nocc2C1Cl + hydrogen chloride, Cl: chlorination of a saturated carbon | -127 | -124
CS(=O)(=O)c1cccc(O)c1S + chlorine, ClCl = O=S(=O)(CCl)c1cccc(O)c1S + hydrogen chloride, Cl: chlorination of a saturated carbon | -95 | -93
CS(=O)(=O)c1cccc(O)c1S + nitric acid, O[N+](=O)[O-] = CS(=O)(=O)c1cc([N+](=O)[O-])cc(O)c1S + water, O: nitration of the aromatic ring with nitric acid | -115 | -109
CS(=O)(=O)c1cccc(O)c1S + chlorine, ClCl = CS(=O)(=O)c1c(Cl)ccc(O)c1S + hydrogen chloride, Cl: chlorination of the aromatic ring | -80 | -79
CS(=O)(=O)c1cccc(O)c1S + chlorine, ClCl = CS(=O)(=O)c1cc(Cl)cc(O)c1S + hydrogen chloride, Cl: chlorination of the aromatic ring | -117 | -115